## Isomers, computed (isolated molecules, 298.15 K)

### C9H10BrNO2 (±2 kJ/mol)

isomer	ΔH relative to the lowest isomer listed (kJ/mol)
Cc1ccc(C[C@H](Br)[N+](=O)[O-])cc1	328.1
O=C(O)CC[C@H](Br)c1ccncc1	24.4
CC(=O)OC[C@H](Br)c1ccncc1	63.8
O=[N+]([O-])[C@H](Br)CCc1ccccc1	335.1
Nc1ccc(COC(=O)CBr)cc1	58.3
CC(=O)O[C@H](CBr)c1ccncc1	62.6
O=[N+]([O-])c1ccc(CCCBr)cc1	317.0
Nc1ccc(C[C@H](Br)C(=O)O)cc1	9.6
Nc1ccc([C@H](Br)CC(=O)O)cc1	0.0
Nc1ccc([C@H](CBr)C(=O)O)cc1	4.0
CC[C@H](Br)c1ccc([N+](=O)[O-])cc1	316.7
O=C(O)[C@H](Br)CCc1ccncc1	39.8

### C13H21N5O2S2 (±1.3 kJ/mol)

isomer	ΔH relative to the lowest isomer listed (kJ/mol)
CN[C@H]1C[C@H](N(CCO)c2nc(S)c(C#N)o2)SCC[C@@H]1N	7.5
CN[C@H]1C[C@@H](N(CCO)c2nc(S)c(C#N)o2)SCC[C@@H]1N	0.0
CN[C@H]1C[C@@H](N(CCO)c2nc(S)c(C#N)o2)SCC[C@H]1N	4.1
CN[C@H]1C[C@H](N(CCO)c2nc(S)c(C#N)o2)SCC[C@H]1N	5.9

### C8H11N3O5S (±1.1 kJ/mol)

isomer	ΔH relative to the lowest isomer listed (kJ/mol)
CN[C@H](O)c1n[nH]cc1C(=O)[C@@](O)(S)C(=O)O	0.0
CN[C@H](O)c1n[nH]cc1C(=O)[C@](O)(S)C(=O)O	1.8

### C11H12N4O3 (±3 kJ/mol)

isomer	ΔH relative to the lowest isomer listed (kJ/mol)
OCc1nnccc1O[C@H]1Cc2cnoc2CN1	138.3
O=Cn1nncc1OCCCC(=O)n1cccc1	20.3
NC(=O)NNc1oncc1[C@H](O)c1ccccc1	0.0